Proton affinities, calculated (gas phase, 298.15 K, ±2 kJ/mol):

C#CCC(C)CC(=O)O:

| ion formed | atom | proton affinity (kJ/mol) |
| --- | --- | --- |
| C#CCC(C)CC(O)=[OH+] | O | 838.0 |

C#CCC(C)CC(C)=O:

| ion formed | atom | proton affinity (kJ/mol) |
| --- | --- | --- |
| C#CCC(C)CC(C)=[OH+] | O | 858.0 |

C#CCC(C)CN(C)C:

| ion formed | atom | proton affinity (kJ/mol) |
| --- | --- | --- |
| C#CCC(C)C[NH+](C)C | N | 973.2 |